Geometry, calculated (isolated molecules, Å, at the energy minimum)

30
C9H17BO3
H 0.2141 2.6723 0.8405
H 1.1248 1.1185 -1.5032
C 1.0155 0.2120 -2.0976
C -0.1597 0.4484 2.1566
C 0.9427 -2.5644 0.3080
H -1.8119 -0.9649 -0.5000
C 1.5892 -0.2617 0.7442
H -0.7169 -2.7631 -1.8895
B -1.2768 2.7485 2.0586
C -1.0921 1.3016 2.5941
H 1.4406 -2.8237 1.2331
O 0.7429 0.8017 1.1962
H 0.5192 -3.3777 -0.2607
H -1.7085 0.0309 -1.9574
H -0.5067 -1.6596 -3.2402
C 0.8809 -1.2918 -0.0969
C 0.1759 -0.8437 -1.3718
C -0.0462 -2.0207 -2.3206
O -2.2946 3.5031 2.5639
H 0.8937 -2.5100 -2.5762
H -2.3116 4.3742 2.1622
C -1.1955 -0.2413 -1.0336
H 2.3724 0.2344 0.1755
H 0.5251 0.4882 -3.0311
H -0.0519 -0.5668 2.5228
H -1.1078 0.6517 -0.4195
H 2.0475 -0.7436 1.6098
H -1.7439 0.9206 3.3685
O -0.4698 3.2959 1.1026
H 2.0093 -0.1690 -2.3385

Structure: C=C(CO/C=C\B(O)O)C(C)(C)C

23
C7H11BO4
H 0.9698 -0.0408 -3.3624
H -1.7325 -2.1641 -0.0091
C -1.1436 -1.2614 0.1390
H 1.9247 -1.1853 -1.5186
O -1.8688 -0.8828 -2.4538
C -0.2005 -0.2333 2.0473
H 0.8531 -1.7812 -3.5928
C 0.2709 -0.8663 -3.4903
H 0.1345 -0.4448 3.0537
C 1.2070 -1.2514 -0.7148
O -0.5849 -1.3735 1.4373
H -0.5157 1.1995 0.5441
H 0.9683 2.7154 4.1916
H -0.0281 3.6081 1.1674
C -0.6621 -0.9619 -2.3109
C -0.1048 -1.1569 -0.9453
O 0.2935 3.4875 2.0599
H -1.8298 -0.4156 0.0891
B 0.2756 2.1781 2.4676
O 0.7064 1.9134 3.7361
H 1.5856 -1.3920 0.2868
C -0.1974 1.0183 1.5638
H -0.3214 -0.7090 -4.3857

Structure: C=C(CO/C=C/B(O)O)C(C)=O

23
C7H11BO4
H -1.7009 -1.6153 1.2390
H -2.2512 2.2326 -0.2267
C -1.9732 1.5359 0.5506
H 1.1896 -1.7597 -0.3740
H 4.3565 -1.1496 -1.1604
O 4.1238 -0.5688 -0.4330
H -2.7104 1.1192 -2.2418
O -1.1961 -1.3972 -1.3029
C -1.7001 0.7124 -2.2760
C 1.0627 -0.0099 1.6462
H 2.9078 0.8809 1.5525
H -2.0423 1.8849 1.5721
O 2.0868 -1.6900 -0.7167
C -1.4663 -0.2261 -1.1224
H 0.6741 0.6334 2.4315
C -1.1714 -0.6739 1.3528
H -1.0020 1.5476 -2.2339
B 2.8286 -0.7668 -0.0474
H -1.3842 -0.2502 2.3374
O 0.2113 -1.0049 1.2581
C -1.5671 0.2929 0.2753
C 2.2849 0.1083 1.1215
H -1.5611 0.1643 -3.2018

Structure: C=C(CO/C=C\B(O)O)C(C)=O

22
C6H10BNO4
C -0.3889 -0.1506 3.3398
C -0.6850 0.1118 -1.2477
O -1.1873 -0.5406 -3.9984
O 1.1272 2.1812 3.5905
H 1.5078 3.3722 1.4652
H 0.3680 -1.6995 -1.0973
C 0.1574 -0.2154 0.9341
H -0.3216 -1.1933 0.9999
N 1.1576 2.4388 1.3412
H 0.6551 2.2253 0.4968
H -1.2573 0.7921 -1.8635
O -0.0298 -2.5605 -3.8004
C -0.2018 -1.0387 -1.7386
H 0.4663 -3.1211 -3.2053
H -0.8902 -1.1040 3.2510
H -0.3277 0.3211 4.3095
H -1.2936 -0.8781 -4.8896
O -0.5646 0.6007 0.0071
B -0.4726 -1.4022 -3.2184
C 0.8444 1.7657 2.4832
C 0.1594 0.4423 2.2789
H 1.1773 -0.3472 0.5619

Structure: C=C(CO/C=C/B(O)O)C(N)=O